Computed conformers (gas phase, atoms numbered as in the SMILES, hydrogens last, machine-learned potential, ±0.1 kcal/mol):

**CO[C@@H](CO/C=N\O)c1cc(NN)ccc1S(N)(=O)=O**

| conformer | shape | ΔE (kcal/mol) |
| --- | --- | --- |
| 1 | C1-O2-C3-C4 74°; O2-C3-C4-O5 -175°; C3-C4-O5-C6 -97°; C4-O5-C6-N7 159°; C6-N7-O8-H28 173°; hydrogen bond N18-H···O2 1.96 Å | 0.00 |
| 2 | C1-O2-C3-C4 164°; O2-C3-C4-O5 179°; C3-C4-O5-C6 -92°; C4-O5-C6-N7 160°; C6-N7-O8-H28 0° | 1.90 |
| 3 | C1-O2-C3-C4 165°; O2-C3-C4-O5 64°; C3-C4-O5-C6 -149°; C4-O5-C6-N7 -38°; C6-N7-O8-H28 -179° | 2.93 |
| 4 | C1-O2-C3-C4 164°; O2-C3-C4-O5 -69°; C3-C4-O5-C6 -157°; C4-O5-C6-N7 -31°; C6-N7-O8-H28 -180° | 3.55 |
| 5 | C1-O2-C3-C4 58°; O2-C3-C4-O5 -91°; C3-C4-O5-C6 157°; C4-O5-C6-N7 34°; C6-N7-O8-H28 -178°; hydrogen bond N18-H···O2 1.97 Å | 3.86 |

**CC(C)c1nc(Br)cs1**

| conformer | shape | ΔE (kcal/mol) |
| --- | --- | --- |
| 1 | C1-C2-C4-N5 -62° | 0.00 |
| 2 | C1-C2-C4-N5 117° | 0.41 |